Distorted molecules: calculated positions (Å) and forces (eV/Å, ±0.009); atoms in the order of the SMILES, hydrogens last

COCC[C@](N)(O)SC

Energy above the relaxed shape: 8.742 eV

atom  x (Å)   y (Å)   z (Å)   Fx (eV/Å)  Fy (eV/Å)  Fz (eV/Å)
C1    -2.941  0.870   -0.406  -1.322     -7.755     -4.192
O2    -1.847  0.574   0.307   3.120      -1.621     2.043
C3    -1.304  -0.931  0.168   -15.787    3.483      -4.224
C4    -0.271  -1.145  0.834   9.960      11.144     8.795
C5    0.933   -0.104  0.457   3.670      -5.672     -0.737
N6    2.144   -0.495  1.269   -0.806     -0.530     -2.849
O7    0.783   1.155   0.727   1.732      1.676      0.965
S8    1.420   -0.546  -1.412  -4.150     -3.241     2.283
C9    2.604   0.510   -1.757  -1.285     7.951      25.265
H10   -2.795  0.619   -1.585  -0.219     0.785      2.292
H11   -3.847  0.183   -0.142  1.300      0.902      -0.194
H12   -3.269  1.775   -0.308  -1.275     5.521      0.754
H13   -1.387  -0.923  -0.881  0.661      -1.037     -1.420
H14   -2.176  -1.576  0.647   1.008      1.155      -1.384
H15   -0.202  -0.664  1.945   -1.298     -2.063     -1.868
H16   0.069   -1.991  0.751   3.705      -8.896     -0.385
H17   2.217   -1.503  1.347   0.017      0.224      0.007
H18   1.995   -0.088  2.138   -0.085     0.704      2.030
H19   -0.057  1.321   0.428   -3.689     1.590      -0.985
H20   3.613   0.445   -1.065  -2.367     -0.214     -1.661
H21   2.796   0.441   -2.535  5.596      -0.969     -22.519
H22   2.158   1.710   -1.305  1.513      -3.137     -2.014

Bond to hydrogen, length, relaxed length, force on H away from its neighbour:
C1–H10 1.214 1.093 -2.414
C1–H11 1.167 1.093 -1.584
C1–H12 0.968 1.086 5.672
C3–H13 1.052 1.094 1.356
C3–H14 1.186 1.096 -1.929
C4–H15 1.213 1.091 -2.604
C4–H16 0.916 1.092 9.631
N6–H17 1.014 1.010 -0.221
N6–H18 0.971 1.013 2.125
O7–H19 0.907 0.968 4.032
C9–H20 1.225 1.085 -2.876
C9–H21 0.804 1.087 23.201
C9–H22 1.358 1.087 -3.940

N#C[C@H]1C=C1CN

Energy above the relaxed shape: 3.534 eV

atom  x (Å)   y (Å)   z (Å)   Fx (eV/Å)  Fy (eV/Å)  Fz (eV/Å)
N1    3.020   -0.293  -0.266  2.526      -0.267     -1.739
C2    2.127   -0.188  0.424   -2.884     0.496      1.740
C3    0.909   -0.075  1.205   -2.342     0.412      -1.839
C4    0.057   1.190   1.282   -1.600     -8.336     -5.839
C5    -0.513  0.306   0.323   7.398      4.918      9.249
C6    -1.562  -0.113  -0.399  6.582      -3.512     -4.239
N7    -0.759  -0.566  -1.797  0.301      -0.918     1.256
H8    0.771   -0.861  1.915   0.112      -0.146     0.603
H9    0.172   2.076   1.660   0.282      4.801      1.998
H10   -1.977  0.607   -0.804  -5.409     6.487      -2.991
H11   -1.974  -0.931  -0.122  -3.435     -4.904     1.821
H12   -0.084  -1.403  -1.531  -1.350     2.839      -0.778
H13   -0.273  0.320   -2.124  -0.182     -1.868     0.758

Bond to hydrogen, length, relaxed length, force on H away from its neighbour:
C3–H8 1.068 1.083 0.494
C4–H9 0.970 1.073 5.197
C6–H10 0.924 1.088 8.791
C6–H11 0.957 1.091 6.198
N7–H12 1.108 1.012 -3.155
N7–H13 1.062 1.010 -1.875